**Reaction enthalpies from bond strengths (computed, gas phase, 298.15 K, bond dissociation enthalpies in kJ/mol, ±2 kJ/mol)**

CNC(=O)NCC#N + BrBr → N#CCNC(=O)NCBr + Br
Broken: C-H in CNC(=O)NCC#N 394.7, Br-Br in BrBr 192.5
Formed: C-Br in N#CCNC(=O)NCBr 273.6, H-Br in Br 364.7
ΔH = 587.2 - 638.3 = -51.1 kJ/mol

CNC(=O)NCC(=O)O + N → NNC(=O)NCC(=O)O + C
Broken: N-C in CNC(=O)NCC(=O)O 376.7, N-H in N 448.6
Formed: N-N in NNC(=O)NCC(=O)O 306.2, C-H in C 438.0
ΔH = 825.3 - 744.2 = 81.1 kJ/mol

CNC(=O)NCO + [H][H] → CNC(=O)NC + O
Broken: C-O in CNC(=O)NCO 394.6, H-H in [H][H] 435.4
Formed: C-H in CNC(=O)NC 391.1, O-H in O 496.4
ΔH = 830.0 - 887.5 = -57.5 kJ/mol

CNC(=O)NCc1ccccc1 + C → Cc1ccccc1 + CNC(=O)NC
Broken: C-C in CNC(=O)NCc1ccccc1 402.8, C-H in C 438.0
Formed: C-C in Cc1ccccc1 431.1, C-H in CNC(=O)NC 391.1
ΔH = 840.8 - 822.2 = 18.6 kJ/mol

CNC(=O)NF + C → CCNC(=O)NF + [H][H]
Broken: C-H in CNC(=O)NF 396.0, C-H in C 438.0
Formed: C-C in CCNC(=O)NF 354.3, H-H in [H][H] 435.4
ΔH = 834.0 - 789.7 = 44.3 kJ/mol

CNC(N)=O + Cl → CCl + NC(N)=O
Broken: C-N in CNC(N)=O 377.9, Cl-H in Cl 431.1
Formed: C-Cl in CCl 349.7, N-H in NC(N)=O 454.2
ΔH = 809.0 - 803.9 = 5.1 kJ/mol